**Torsional energies (computed, isolated molecules, the rest relaxed at each angle, atoms numbered as in the SMILES, hydrogens last, ±0.1 kcal/mol)**

**CC(=O)NC1C=C1**

C1-C2-N4-C5 angle (degrees): torsional energy (kcal/mol)
- 0: 0.9
- 30: 1.5
- 60: 4.9
- 90: 10.6
- 120: 6.6
- 150: 1.1
- 180: 0.0
- 210: 1.1
- 240: 6.6
- 270: 10.6
- 300: 4.9
- 330: 1.5

**C[Si](C)(C)/C=C/O**

C1-Si2-C5-C6 angle (degrees): torsional energy (kcal/mol)
- 0: 0.0
- 30: 0.7
- 60: 1.4
- 90: 0.7
- 120: 0.0
- 150: 0.6
- 180: 1.4
- 210: 0.6
- 240: 0.0
- 270: 0.7
- 300: 1.4
- 330: 0.7

**CC(N)=O**

C1-C2-N3-H8 angle (degrees): torsional energy (kcal/mol)
- 0: 0.0
- 30: 0.4
- 60: 3.2
- 90: 9.0
- 120: 5.9
- 150: 1.0
- 180: 0.0
- 210: 1.0
- 240: 5.9
- 270: 9.0
- 300: 3.2
- 330: 0.4